Isomers (computed, gas phase, 298.15 K)

C7H10O2Si (±0.8 kJ/mol):

{"isomer": "CC#CCC(=O)/C=C(\\O)[SiH3]", "relative_enthalpy_kj_per_mol": 0.0}
{"isomer": "CC#CCC(=O)/C=C(/O)[SiH3]", "relative_enthalpy_kj_per_mol": 16.4}

C10H14F2NP (±3 kJ/mol):

{"isomer": "Cc1ccc(C(N)(F)F)cc1P(C)C", "relative_enthalpy_kj_per_mol": 0.0}
{"isomer": "C[C@@H](c1ccc(P(C)C)nc1)C(F)F", "relative_enthalpy_kj_per_mol": 50.8}
{"isomer": "CNc1ccc(P(C)C)c(C(F)F)c1", "relative_enthalpy_kj_per_mol": 65.7}

C5H12NOPSi (±0.8 kJ/mol):

{"isomer": "CP(C)[C@@H]1C(=O)N[C@H]1[SiH3]", "relative_enthalpy_kj_per_mol": 0.0}
{"isomer": "CP(C)[C@@H]1C(=O)N[C@@H]1[SiH3]", "relative_enthalpy_kj_per_mol": 7.2}